Electron affinities of radicals (computed, isolated molecules, 298.15 K, ±0.5 kcal/mol)

radical: anion | electron affinity (kcal/mol)
[O]N1CCN(Cc2ccccc2)CC1: [O-]N1CCN(Cc2ccccc2)CC1 | 16.3
[O]N1CCN(O)CC1: [O-]N1CCN(O)CC1 | 17.6
[O]N1CCN(C(F)(F)F)CC1: [O-]N1CCN(C(F)(F)F)CC1 | 23.0
[S]N1CCN(Cc2ccccc2)CC1: [S-]N1CCN(Cc2ccccc2)CC1 | 33.1
[S]N1CCN(S)CC1: [S-]N1CCN(S)CC1 | 36.0
[S]N1CCN(Cl)CC1: [S-]N1CCN(Cl)CC1 | 38.0
[O]CN1CCN(Cc2ccccc2)CC1: [O-]CN1CCN(Cc2ccccc2)CC1 | 50.4
[O]CN1CCN(CO)CC1: [O-]CN1CCN(CO)CC1 | 51.4
[O]CN1CCN(c2ccccc2)CC1: [O-]CN1CCN(c2ccccc2)CC1 | 53.0
[O]CN1CCN(Cl)CC1: [O-]CN1CCN(Cl)CC1 | 54.6